## Vibrations of CC(C)(C)[C@@H]1CC[C@H]2CC[C@H]2C1, C12H22 (calculated, gas phase, harmonic)

Vibrational wavenumbers, cm⁻¹: 42, 80, 167, 183, 226, 239, 258, 268, 281, 321, 331, 333, 366, 388, 442, 462, 481, 524, 614, 659, 765, 771, 804, 825, 877, 889, 939, 943, 949, 952, 956, 959, 971, 976, 1035, 1040, 1056, 1078, 1082, 1105, 1139, 1157, 1181, 1210, 1230, 1238, 1253, 1259, 1263, 1269, 1283, 1298, 1317, 1332, 1340, 1350, 1375, 1388, 1395, 1400, 1403, 1406, 1429, 1481, 1485, 1488, 1492, 1492, 1497, 1502, 1511, 1513, 1517, 1527, 2976, 3015, 3017, 3022, 3024, 3027, 3033, 3043, 3052, 3058, 3064, 3072, 3074, 3086, 3093, 3098, 3102, 3108, 3112, 3115, 3117, 3123
Zero-point energy: 834 kJ/mol
Entropy at 298.15 K (vibrations below 60 cm^-1 counted as 60): 445.6 J/(mol K)
Rotational constants (GHz): 1.856, 0.574, 0.522